Distorted molecules, computed positions (Å) and forces (eV/Å, ±0.009). Atoms in the order of the SMILES, hydrogens last

CC[C@H]1C[C@H]1/C=C/SC:

Energy above the relaxed shape: 5.64 eV

atom	x (Å)	y (Å)	z (Å)	Fx (eV/Å)	Fy (eV/Å)	Fz (eV/Å)
C1	-0.58	0.69	-2.32	1.22	-0.48	2.84
C2	0.14	1.81	-1.41	-7.74	1.10	-5.32
C3	1.28	1.33	-0.91	7.39	-2.25	6.55
C4	1.77	2.01	0.51	4.83	-7.11	-7.14
C5	1.35	0.30	0.29	-5.77	9.11	-0.45
C6	0.08	0.15	1.09	7.96	-6.93	-2.17
C7	-0.08	-1.10	1.48	-2.71	-3.24	2.73
S8	-1.76	-1.63	2.32	2.12	5.18	0.87
C9	-2.05	-3.16	1.74	3.51	0.50	4.56
H10	0.02	0.50	-3.14	1.75	-0.84	-1.48
H11	-0.82	-0.26	-1.78	0.45	0.93	-0.27
H12	-1.43	1.01	-2.78	-2.60	1.26	-0.66
H13	0.34	2.62	-2.15	-0.16	-0.24	0.75
H14	-0.69	2.16	-0.78	0.81	0.08	0.52
H15	2.10	1.11	-1.64	-0.64	0.56	0.80
H16	1.29	2.45	1.20	-4.10	3.12	4.17
H17	2.85	1.97	0.65	-0.21	0.47	-0.15
H18	2.08	-0.30	0.47	4.29	-3.61	0.59
H19	-0.65	0.71	1.14	-6.37	5.80	0.11
H20	0.63	-1.96	1.60	-0.41	1.18	-0.70
H21	-2.81	-3.50	2.25	-4.35	-2.07	2.44
H22	-1.23	-3.71	1.97	2.19	-2.13	0.86
H23	-2.11	-3.20	0.83	-1.46	-0.37	-9.47

C=CO[C@H](/C=C\C=O)C(=O)OC:

Energy above the relaxed shape: 3.86 eV

atom	x (Å)	y (Å)	z (Å)	Fx (eV/Å)	Fy (eV/Å)	Fz (eV/Å)
C1	1.82	-1.70	-1.30	8.00	4.54	0.39
C2	2.31	-0.41	-1.10	-0.41	-1.67	1.31
O3	1.61	0.63	-0.55	1.88	0.19	-1.26
C4	0.29	0.42	-0.52	-5.64	-0.31	-1.72
C5	-0.45	1.85	-0.32	4.03	-2.14	1.13
C6	-1.71	2.18	-0.53	0.64	1.82	-0.14
C7	-2.59	1.31	-1.26	-7.42	2.41	0.18
O8	-3.86	1.67	-1.40	5.17	-1.32	0.36
C9	-0.16	-0.62	0.66	-5.73	1.33	-8.87
O10	-1.27	-1.27	0.37	5.17	1.89	3.16
O11	0.66	-0.32	1.53	0.29	-3.61	6.48
C12	0.27	-1.29	2.74	0.83	-0.76	-1.81
H13	2.67	-2.32	-1.57	-0.63	-0.78	-0.33
H14	0.88	-1.81	-1.39	-6.34	-1.79	-0.42
H15	3.36	-0.15	-1.09	-0.14	-0.28	-0.18
H16	-0.16	-0.07	-1.51	1.17	0.97	1.82
H17	0.34	2.51	0.12	-1.33	-0.32	-0.41
H18	-1.93	3.27	-0.27	-0.51	-1.82	-0.59
H19	-2.40	0.33	-1.63	1.00	-0.68	-0.19
H20	-0.75	-1.08	2.92	-0.79	1.11	1.01
H21	0.13	-2.35	2.37	1.20	1.17	0.09
H22	1.04	-1.14	3.49	-0.42	0.05	-0.02